# Conformers (computed, gas phase, atoms numbered as in the SMILES, hydrogens last, ±0.4 kJ/mol)

## COC(=O)c1ccccc1C#Cc1cncnc1

| conformer | shape | ΔE (kJ/mol) |
| --- | --- | --- |
| 1 | C1-O2-C3-O4 0°; O2-C3-C5-C6 7° | 0.0 |
| 2 | C1-O2-C3-O4 1°; O2-C3-C5-C6 -161° | 2.9 |
| 3 | C1-O2-C3-O4 2°; O2-C3-C5-C6 -167° | 3.9 |
| 4 | C1-O2-C3-O4 1°; O2-C3-C5-C6 16° | 5.3 |
| 5 | C1-O2-C3-O4 174°; O2-C3-C5-C6 108° | 33.2 |

## COC(=O)c1ccccc1[C@@H](C)c1nnon1

| conformer | shape | ΔE (kJ/mol) |
| --- | --- | --- |
| 1 | C1-O2-C3-O4 -1°; O2-C3-C5-C6 -23°; C9-C10-C11-C12 -82°; C10-C11-C13-N14 70° | 0.0 |
| 2 | C1-O2-C3-O4 -1°; O2-C3-C5-C6 150°; C9-C10-C11-C12 -80°; C10-C11-C13-N14 70° | 6.7 |
| 3 | C1-O2-C3-O4 0°; O2-C3-C5-C6 23°; C9-C10-C11-C12 96°; C10-C11-C13-N14 27° | 6.9 |
| 4 | C1-O2-C3-O4 0°; O2-C3-C5-C6 -37°; C9-C10-C11-C12 -27°; C10-C11-C13-N14 -73° | 7.4 |
| 5 | C1-O2-C3-O4 5°; O2-C3-C5-C6 -150°; C9-C10-C11-C12 94°; C10-C11-C13-N14 -148° | 11.5 |

## COC(=O)c1ccccc1[C@@H](NC(C)=O)Nc1cncnn1

| conformer | shape | ΔE (kJ/mol) |
| --- | --- | --- |
| 1 | C1-O2-C3-O4 -5°; O2-C3-C5-C6 39°; C9-C10-C11-N12 103°; C10-C11-N12-C13 -100°; C11-N12-C13-C14 172°; hydrogen bond N12-H···O4 2.15 Å; hydrogen bond N16-H···O4 2.25 Å | 0.0 |
| 2 | C1-O2-C3-O4 1°; O2-C3-C5-C6 38°; C9-C10-C11-N12 110°; C10-C11-N12-C13 -137°; C11-N12-C13-C14 -177°; hydrogen bond N12-H···O4 2.03 Å | 3.5 |
| 3 | C1-O2-C3-O4 -4°; O2-C3-C5-C6 131°; C9-C10-C11-N12 6°; C10-C11-N12-C13 -161°; C11-N12-C13-C14 -173° | 7.1 |
| 4 | C1-O2-C3-O4 4°; O2-C3-C5-C6 -154°; C9-C10-C11-N12 -28°; C10-C11-N12-C13 -126°; C11-N12-C13-C14 -171°; hydrogen bond N12-H···N22 2.17 Å | 7.4 |
| 5 | C1-O2-C3-O4 1°; O2-C3-C5-C6 -162°; C9-C10-C11-N12 -27°; C10-C11-N12-C13 -108°; C11-N12-C13-C14 -177° | 12.4 |